## Computed bond lengths and angles (isolated molecules, atoms numbered as in the SMILES, hydrogens last)

### C=CC(=S)CN(C)C

| bond | length (Å) |
| --- | --- |
| C1=C2 | 1.341 |
| C2-C3 | 1.459 |
| C3=S4 | 1.633 |
| C3-C5 | 1.514 |
| C5-N6 | 1.457 |
| N6-C7 | 1.452 |
| N6-C8 | 1.454 |

| angle | value (degrees) |
| --- | --- |
| C1-C2-C3 | 124.5 |
| C2-C3-S4 | 120.1 |
| C2-C3-C5 | 119.5 |
| S4-C3-C5 | 120.4 |
| C3-C5-N6 | 113.5 |
| C5-N6-C7 | 109.3 |
| C5-N6-C8 | 110.9 |
| C7-N6-C8 | 110.2 |

### C=CC(=S)COc1ccccc1

| bond | length (Å) |
| --- | --- |
| C1=C2 | 1.342 |
| C2-C3 | 1.457 |
| C3=S4 | 1.632 |
| C3-C5 | 1.519 |
| C5-O6 | 1.414 |
| O6-C7 | 1.368 |
| C7:C8 | 1.391 |
| C8:C9 | 1.395 |
| C9:C10 | 1.386 |
| C10:C11 | 1.394 |
| C11:C12 | 1.385 |
| C12:C7 | 1.395 |

| angle | value (degrees) |
| --- | --- |
| C1-C2-C3 | 125.1 |
| C2-C3-S4 | 120.6 |
| C2-C3-C5 | 120.1 |
| S4-C3-C5 | 119.1 |
| C3-C5-O6 | 115.2 |
| C5-O6-C7 | 117.7 |
| O6-C7-C8 | 124.5 |
| O6-C7-C12 | 115.2 |
| C8-C7-C12 | 120.4 |
| C7-C8-C9 | 119.0 |
| C8-C9-C10 | 121.0 |
| C9-C10-C11 | 119.3 |
| C10-C11-C12 | 120.4 |
| C11-C12-C7 | 119.9 |

### C=CC(=S)Cc1ccncc1

| bond | length (Å) |
| --- | --- |
| C1=C2 | 1.340 |
| C2-C3 | 1.460 |
| C3=S4 | 1.633 |
| C3-C5 | 1.510 |
| C5-C6 | 1.512 |
| C6:C7 | 1.391 |
| C7:C8 | 1.390 |
| C8:N9 | 1.334 |
| N9:C10 | 1.336 |
| C10:C11 | 1.389 |
| C11:C6 | 1.392 |

| angle | value (degrees) |
| --- | --- |
| C1-C2-C3 | 124.6 |
| C2-C3-S4 | 120.1 |
| C2-C3-C5 | 118.8 |
| S4-C3-C5 | 121.1 |
| C3-C5-C6 | 112.4 |
| C5-C6-C7 | 121.3 |
| C5-C6-C11 | 121.4 |
| C7-C6-C11 | 117.3 |
| C6-C7-C8 | 119.3 |
| C7-C8-N9 | 123.8 |
| C8-N9-C10 | 116.5 |
| N9-C10-C11 | 124.0 |
| C10-C11-C6 | 119.1 |